**Proton affinities of C#CC1CCC(N(C)C)CC1 (calculated, isolated molecules, 298.15 K, ±2 kJ/mol)**

ion formed	atom	proton affinity (kJ/mol)
C#CC1CCC([NH+](C)C)CC1	N	979